Tautomers, calculated (gas phase, 298.15 K, ±0.5 kcal/mol):

tautomer A: tautomer B, ΔH (A to B) (kcal/mol), ΔG (A to B) (kcal/mol), B at equilibrium (%)
CC(=O)c1ccc(N(C)C)o1: C=C(O)c1ccc(N(C)C)o1, 13.2, 13.8, <1
O=C1CC(OC(F)(F)F)CO1: OC1=CC(OC(F)(F)F)CO1, 20.0, 19.8, <1